Dissociation curves (computed, gas phase, molecules kept rigid in the shapes that they have in contact, zero with the same shapes far apart, ±0.004 eV)

NC(N)=[NH2+] and F, N···F

distance (Å)	interaction energy (eV)
2.54	-0.312
2.74	-0.438
2.94	-0.466
3.14	-0.450
3.34	-0.416
3.64	-0.358
3.94	-0.305
4.44	-0.236
4.94	-0.187
5.94	-0.126
6.94	-0.092
8.94	-0.056

N=C(O)CBr and C#C, H···C

distance (Å)	interaction energy (eV)
1.85	-0.111
2.05	-0.205
2.25	-0.227
2.45	-0.214
2.65	-0.188
2.95	-0.144
3.25	-0.105
3.75	-0.061
4.25	-0.035
5.25	-0.012
6.25	-0.005
8.25	-0.001